Bond dissociation enthalpy by substituent (calculated, gas phase, 298.15 K, ±2 kJ/mol):

substituent: molecule, product, bond dissociation enthalpy (kJ/mol)
- formyl: CCOC(=O)C(O)C=O, CCO[C]=O + O=C[CH]O, 292.3
- acetyl: CCOC(=O)C(O)C(C)=O, CCO[C]=O + CC(=O)[CH]O, 299.1
- methoxycarbonyl: CCOC(=O)C(O)C(=O)OC, CCO[C]=O + COC(=O)[CH]O, 309.2
- vinyl: C=CC(O)C(=O)OCC, C=C[CH]O + CCO[C]=O, 311.3
- carboxy: CCOC(=O)C(O)C(=O)O, CCO[C]=O + O=C(O)[CH]O, 312.8
- ethynyl: C#CC(O)C(=O)OCC, C#C[CH]O + CCO[C]=O, 316.6
- nitro: CCOC(=O)C(O)[N+](=O)[O-], CCO[C]=O + O=[N+]([O-])[CH]O, 320.7
- carbamoyl: CCOC(=O)C(O)C(N)=O, CCO[C]=O + NC(=O)[CH]O, 325.8
- cyano: CCOC(=O)C(O)C#N, CCO[C]=O + N#C[CH]O, 326.7
- phenyl: CCOC(=O)C(O)c1ccccc1, CCO[C]=O + O[CH]c1ccccc1, 327.1
- methylsulfonyl: CCOC(=O)C(O)S(C)(=O)=O, CCO[C]=O + CS(=O)(=O)[CH]O, 354.3
- acetamido: CCOC(=O)C(O)NC(C)=O, CCO[C]=O + CC(=O)N[CH]O, 356.1
- mercapto: CCOC(=O)C(O)S, CCO[C]=O + O[CH]S, 356.8
- methylthio: CCOC(=O)C(O)SC, CCO[C]=O + CS[CH]O, 359.2
- dimethylamino: CCOC(=O)C(O)N(C)C, CCO[C]=O + CN(C)[CH]O, 364.6
- trifluoromethyl: CCOC(=O)C(O)C(F)(F)F, CCO[C]=O + O[CH]C(F)(F)F, 366.0
- chloro: CCOC(=O)C(O)Cl, CCO[C]=O + O[CH]Cl, 368.2
- amino: CCOC(=O)C(N)O, CCO[C]=O + N[CH]O, 368.8
- acetoxy: CCOC(=O)C(O)OC(C)=O, CCO[C]=O + CC(=O)O[CH]O, 369.1
- aminomethyl: CCOC(=O)C(O)CN, CCO[C]=O + NC[CH]O, 370.7
- methoxy: CCOC(=O)C(O)OC, CCO[C]=O + CO[CH]O, 371.6
- bromo: CCOC(=O)C(O)Br, CCO[C]=O + O[CH]Br, 373.2
- cyclopropyl: CCOC(=O)C(O)C1CC1, CCO[C]=O + O[CH]C1CC1, 373.5
- hydroxy: CCOC(=O)C(O)O, CCO[C]=O + O[CH]O, 376.1
- tert-butyl: CCOC(=O)C(O)C(C)(C)C, CCO[C]=O + CC(C)(C)[CH]O, 376.4
- methyl: CCOC(=O)C(C)O, CCO[C]=O + C[CH]O, 376.9
- hydroxymethyl: CCOC(=O)C(O)CO, CCO[C]=O + O[CH]CO, 377.7
- fluoro: CCOC(=O)C(O)F, CCO[C]=O + O[CH]F, 378.7
- H: CCOC(=O)CO, CCO[C]=O + [CH2]O, 379.7
- benzyl: CCOC(=O)C(O)Cc1ccccc1, CCO[C]=O + O[CH]Cc1ccccc1, 379.8
- ethyl: CCOC(=O)C(O)CC, CCO[C]=O + CC[CH]O, 380.8
- isopropyl: CCOC(=O)C(O)C(C)C, CCO[C]=O + CC(C)[CH]O, 381.2